**Computed geometry (isolated molecules, Å, at the energy minimum)**

47
C16H28N2O
C -0.2625 0.2101 4.3164
C -2.1631 -2.0962 -1.1292
H 0.8980 0.1545 6.1230
H -0.4052 -0.4929 -4.0432
C 0.9144 0.3006 2.2656
C 2.2134 -0.1089 2.9363
H -2.3213 -3.1716 -1.0361
H -0.3455 1.3058 4.3261
H -0.2654 -2.2744 -2.0754
C -2.7023 -0.0466 -2.4543
H -2.6160 -1.6306 -0.2490
H 0.9499 -1.1381 0.8854
H 0.7845 1.3280 -4.7455
C -1.2827 0.4461 -2.2262
H 1.6059 2.9844 -3.4378
H 2.3092 -1.1947 2.8466
C -2.8291 -1.5641 -2.3923
N 0.1688 1.5368 -3.9692
H 3.0449 0.3446 2.3977
C 0.9635 -0.2205 5.1002
C 0.9264 2.2853 -2.9541
H -1.1766 -0.2033 4.7380
C 0.8376 -0.0433 -2.1921
O -0.2015 -0.2492 2.9769
H -2.3500 -2.0221 -3.2633
H 2.6518 1.0698 -2.4697
C -0.2942 0.3181 0.1631
C -0.1989 0.2901 -3.3151
H -3.0656 0.3391 -3.4097
H -3.3482 0.3783 -1.6804
H -1.3219 1.5028 -1.9551
N 0.8803 -0.1284 0.9070
H -0.2241 1.4062 0.0706
H -0.1562 -2.2668 -0.3339
H 0.2298 2.8746 -2.3575
H 1.7702 1.5782 -1.0400
C -0.3509 -0.2951 -1.2222
C -0.6695 -1.7979 -1.1773
H -1.2282 0.1021 0.6962
H 0.8155 1.3960 2.2831
H 3.1173 -0.0724 4.9009
C 1.6526 1.2491 -2.0712
H 1.4827 -0.9085 -2.3375
H 0.9841 -1.3114 5.1457
C 2.2183 0.2960 4.4070
H 2.2416 1.3875 4.4779
H -3.8819 -1.8472 -2.4265

Structure: C1CC[C@@H](NC[C@@]23CCCC[C@@H]2[C@H]2NCC[C@H]23)OC1

47
C16H28N2O
C -2.0185 0.2833 0.5072
H 1.6146 -0.9047 2.3755
H 1.4354 0.7482 -3.3267
C 1.2485 0.2513 0.5460
H 1.4795 -1.4940 -4.4024
C -3.7328 -0.0885 2.2925
H -1.2459 0.9424 2.9092
H 1.0366 -2.4350 -0.6474
H -3.5887 -1.1618 0.4092
C 2.0865 -0.0234 -2.9116
C 2.0569 -0.0427 -1.4032
H 4.2116 -0.3553 2.0089
H -2.4322 0.8338 -1.3685
C 2.3273 1.0010 -0.2964
H 2.4025 -1.5510 0.9389
C 1.6136 -1.4343 -3.3208
C -3.3725 1.2864 2.8422
H -3.1338 -0.8473 2.8049
H -4.0497 2.0401 2.4350
H -0.6864 -2.0454 -0.7233
C 3.3498 0.2329 1.6953
H -0.1514 1.6634 -0.9701
C -0.3999 0.6499 -1.3016
C 0.6727 -0.3251 -0.7907
O -1.7944 1.5997 1.0315
C 0.2987 -1.7656 -1.0976
C 0.3217 -1.9195 -2.6321
H 3.1327 0.9634 2.4836
H -3.4638 1.3092 3.9294
H -1.6870 2.6511 2.7464
H -4.7785 -0.3247 2.4890
H 0.5676 0.8731 1.1253
N -1.7504 0.2588 -0.8909
C 2.1126 -0.6309 1.4465
H -1.3181 -0.3980 1.0099
H -0.5345 -1.3803 -3.0422
C -1.9529 1.6415 2.4392
H 0.1682 -2.9683 -2.8928
C -3.4430 -0.1534 0.7961
H -0.4133 0.6630 -2.3898
H 4.0404 1.7867 0.5300
N 3.6091 0.8845 0.3981
H 3.0896 0.1553 -3.3028
H 2.4194 -2.1301 -3.0685
H 2.6911 -0.8842 -1.1042
H 2.0793 2.0288 -0.5602
H -4.1181 0.5156 0.2542

Structure: C1CC[C@@H](NC[C@@]23CCCC[C@H]2[C@@H]2NCC[C@@H]23)OC1

51
C17H32N2
H -0.4022 2.4576 -2.4270
H -0.1904 -1.8948 1.1982
H -1.7894 -5.2034 -0.3652
C 1.5132 0.4708 1.3816
H 1.1369 0.9515 3.4771
H 2.5146 0.3055 -0.9387
C 0.3437 2.4350 0.7547
C -0.2951 0.2159 -0.3415
C 0.3991 -3.4872 -0.0923
H -3.4315 -3.7395 0.7611
C 0.6411 2.7150 -2.6179
H 1.4299 4.5783 -2.2931
H -0.7736 0.6768 -1.2070
H 2.4793 0.9571 1.5395
H 0.3632 5.1468 -0.3127
C 0.8639 1.1031 0.1393
H -1.3532 2.6515 -0.5697
C -0.6641 3.2907 -0.0146
H -1.9146 -5.6451 1.3296
H 1.2363 3.0447 0.9338
H -1.2898 3.8238 0.7066
C -0.0838 -4.6218 0.8063
H -2.4340 -1.5317 0.1857
C -0.3743 -2.2003 0.1615
H 2.4436 1.6025 -2.9710
H 0.4698 -5.5358 0.5867
C 1.9440 1.2372 -0.9420
H 1.0197 0.6082 -2.7987
C -0.2276 2.0083 2.1199
H 1.7081 -0.5906 1.2293
C -2.3633 -3.5723 0.9072
H 0.1319 -4.3656 1.8483
C 1.5250 1.4881 -2.3900
C -1.8749 -2.4502 -0.0042
H -0.0820 -1.3457 -1.6507
H 0.2668 -3.7704 -1.1430
H -2.0582 -2.7262 -1.0494
H -1.2868 1.7635 2.0140
H 0.6870 3.0014 -3.6720
H -1.0639 0.1702 0.4363
H 1.4628 -3.2967 0.0540
H -0.8719 4.7967 -1.5227
H -2.2304 -3.2709 1.9511
H 2.6235 2.0326 -0.6318
C -1.5826 -4.8569 0.6522
N 1.0210 3.8303 -1.7549
H -0.0866 -0.0710 2.7593
C 0.5778 0.7708 2.5603
N 0.1507 -1.1369 -0.6889
C -0.0587 4.3510 -0.9299
H -0.1699 2.8284 2.8357

Structure: C1CCC(NC[C@@]23CCCNCC[C@H]2CCC3)CC1

44
C15H25NO2S
C -0.6127 2.0103 -2.4656
S 1.9659 3.1850 -2.6376
H 1.6685 1.6575 1.3384
H 3.5674 0.6656 -1.5417
H -2.7384 -1.9828 -1.1967
H -2.8782 -1.6221 1.3255
O 0.5014 -2.3792 -0.3693
C 1.0624 0.8022 1.6391
H -1.1559 2.8247 -2.9389
H 1.6190 0.3087 2.4391
H -0.6180 0.2150 -3.7526
C -0.7204 -1.0998 2.9858
C -0.7417 -1.7541 1.6048
H 2.9367 1.7434 -0.3149
H -0.7717 -2.8354 1.7772
H -0.8994 1.5426 1.2450
H 0.2633 -1.2731 3.4300
O 1.1915 0.5341 -2.8625
C 0.5930 2.4615 -1.6727
H -0.8860 0.6966 4.1000
H -1.9806 -0.3584 0.5029
H -2.1343 0.5185 2.8992
H 1.3781 -1.9736 1.3836
H 2.1763 -1.0288 -0.8859
C -1.0640 0.3863 3.0687
H 0.4672 2.8577 -0.6739
C -0.2899 1.3210 2.1261
H 0.1763 0.2902 -0.2235
C 0.0137 1.0592 -3.4897
C -1.9322 -2.2617 -0.5154
C 1.6579 1.4851 -1.9725
N 2.2313 -0.2381 -0.2559
C 0.5478 -1.5608 0.8051
C 2.6662 0.9342 -0.9920
C -1.9669 -1.4217 0.7579
H -1.4305 -1.6338 3.6219
H -1.2919 1.4756 -1.7969
C 0.9499 -0.1310 0.4349
H 0.3040 1.5967 -4.3911
C -0.5992 -2.0970 -1.2243
H -0.5076 -1.0858 -1.6347
H -0.1458 2.2767 2.6317
H -2.0676 -3.3140 -0.2566
H -0.5052 -2.7971 -2.0525

Structure: C1CC[C@@H](NC[C@@]23OCC[C@@H]2S3)[C@@H]2OCCC[C@@H]2C1

44
C15H25NO2S
H 5.1638 0.6076 -0.4182
C -3.0752 0.6854 -1.6218
H -2.2484 -3.4886 0.3105
C -0.5925 0.3754 -2.1542
O -0.1945 -1.9077 0.7866
C 2.5931 1.7128 0.4886
C -2.2643 -1.4471 -0.4098
C -2.7142 -2.5386 0.5747
H -2.6842 -2.8809 2.7194
C -3.2892 -0.3153 -0.4899
C -0.7736 -2.1104 2.0679
C -0.8923 -0.9175 0.0426
H -2.1595 -1.8979 -1.4026
O 3.0450 0.8631 1.4835
H -3.2604 0.1847 -2.5772
C 0.0443 -0.5382 -1.0989
C 4.4645 1.0390 1.5957
H -3.7942 -2.6751 0.5063
H 1.6806 -0.6294 0.0764
H -1.0112 -0.2434 -2.9506
H -0.4406 -1.3197 2.7487
H 4.6646 1.8133 2.3351
C -1.6938 1.3347 -1.6888
H -1.4443 1.7861 -0.7253
H 0.3064 -1.4829 -1.5824
H 4.8820 0.0937 1.9297
H 0.2243 0.9356 -2.6114
N 1.3154 0.0121 -0.6185
H -0.3687 -3.0582 2.4185
H -2.7322 -1.1935 2.2527
H -1.0531 -0.0473 0.6956
H 3.5890 2.2582 -1.4205
C 3.7142 2.1575 -0.3519
S 3.0026 3.5059 0.6633
H 0.5290 1.4099 0.8235
C -2.3036 -2.1632 1.9932
H 5.8181 2.1131 0.2562
H -3.2977 0.2186 0.4662
H -1.7456 2.1584 -2.4034
H -4.2839 -0.7527 -0.6060
H -3.8329 1.4667 -1.5330
H 0.9381 2.0673 -0.7634
C 1.2349 1.3347 -0.0147
C 4.9401 1.4734 0.2071

Structure: C1CC[C@@H](NC[C@@]23OCC[C@@H]2S3)[C@@H]2OCCC[C@H]2C1

44
C15H25NO2S
H 0.2128 -1.2958 -3.7146
H -3.2930 3.3398 2.6151
C -3.0636 2.3799 2.1539
C 1.8205 1.2972 -1.1056
H -0.2517 1.7559 -1.2692
C 0.0902 -2.8771 -1.8014
C 1.3486 -1.1552 -0.5054
C -2.7940 1.3153 3.2204
C 0.2727 -1.3739 -1.5744
C 0.4727 1.8631 1.5151
C 1.0256 -3.3103 0.4419
S -0.6800 3.1094 3.8380
H -3.8484 2.1110 1.4531
H 1.2902 1.8213 2.2458
H 1.7472 -0.8393 -3.0330
H -0.7946 0.7976 -3.3034
N 0.3217 0.6394 0.7466
O -1.8468 2.5021 1.4073
H 2.3108 -1.4858 -0.9281
H 2.2261 2.1897 -0.6270
O 1.0938 -1.9162 0.6748
C 1.5202 0.2751 -0.0026
H -3.0090 0.3155 2.8391
H -0.1413 -4.7172 -0.6838
H -0.6644 -0.9477 -1.2033
H -1.0542 -3.3530 -0.0354
C -0.1099 -3.6410 -0.5027
H -0.7457 -3.0389 -2.4845
C -1.3014 1.4405 3.4238
H -3.3747 1.4824 4.1244
C 0.6038 1.6906 -1.9411
C 0.6664 -0.7209 -2.9029
H 0.8925 -3.7723 1.4185
H 2.3980 0.2466 0.6633
C -0.8016 2.1703 2.2439
H 1.9785 -3.6585 0.0213
H 0.1243 -0.1279 1.3782
C 0.2771 0.7419 -3.1008
H 0.6753 2.6947 0.8394
H 0.7590 2.6910 -2.3475
H -0.7419 0.6183 3.8493
H 0.9861 -3.2595 -2.3047
H 0.7749 1.0916 -4.0082
H 2.6271 0.9103 -1.7338

Structure: C1CC[C@@H](NC[C@@]23OCC[C@@H]2S3)[C@H]2OCCC[C@@H]2C1